## Bonds broken and formed, calculated (gas phase, 298.15 K, bond dissociation enthalpies in kcal/mol, from a machine-learned potential, ±0.4 kcal/mol)

Sc1ncc[nH]1 + hydrogen fluoride (F) → Fc1ncc[nH]1 + hydrogen sulfide (S): ΔH 7.5 kcal/mol
  broken: C-S in Sc1ncc[nH]1 91.5, F-H in hydrogen fluoride (F) 136.3
  formed: C-F in Fc1ncc[nH]1 129.4, S-H in hydrogen sulfide (S) 90.9